Calculated heats of reaction (isolated molecules, 298.15 K, ±0.03 to 0.05 eV):

reaction	type	heat of reaction (eV)	ΔG (eV)
OB(O)OB(O)C(=Cc1ccns1)c1ccsn1 + O[N+](=O)[O-] -> O=[N+]([O-])c1cc(C=C(B(O)OB(O)O)c2ccsn2)sn1 + O	nitration of the aromatic ring with nitric acid	-0.830	-0.787
OB(O)OB(O)C(=Cc1ccns1)c1ccsn1 + C -> C=C(B(O)OB(O)O)c1ccsn1 + Cc1ccns1	exchange of groups with methane	0.523	0.342
OB(O)OB(O)C(=Cc1ccns1)c1ccsn1 + Cl -> OB(O)OB(O)C(c1ccsn1)C(Cl)c1ccns1	addition of hydrogen chloride to the C=C bond	-0.223	0.244
OB(O)OB(O)C(=Cc1ccns1)c1ccsn1 + O -> OB(O)OB(O)C(O)(Cc1ccns1)c1ccsn1	addition of water to the C=C bond	0.025	0.493
OB(O)OB(O)C(=Cc1ccns1)c1ccsn1 + Br -> OB(O)OB(O)C(c1ccsn1)C(Br)c1ccns1	addition of hydrogen bromide to the C=C bond	-0.364	0.110
OB(O)OB(O)C(=Cc1ccns1)c1ccsn1 + O[N+](=O)[O-] -> O=[N+]([O-])c1csnc1C(=Cc1ccns1)B(O)OB(O)O + O	nitration of the aromatic ring with nitric acid	-0.832	-0.779
OB(O)OB(O)C(=Cc1ccns1)c1ccsn1 + BrBr -> OB(O)OB(O)C(Br)(c1ccsn1)C(Br)c1ccns1	addition of bromine to the C=C bond	-0.844	-0.315
OB(O)ONc1ccc(NCCc2onc3c2OCN3)nc1 + ClCl -> OB(O)ONc1ccc(NCCc2onc3c2OC(Cl)N3)nc1 + Cl	chlorination of a saturated carbon	-1.236	-1.209
OB(O)ONc1ccc(NCCc2onc3c2OCN3)nc1 + O[N+](=O)[O-] -> O=[N+]([O-])c1nc(NCCc2onc3c2OCN3)ccc1NOB(O)O + O	nitration of the aromatic ring with nitric acid	-1.044	-0.974
OB(O)ONc1ccc(NCCc2onc3c2OCN3)nc1 + C -> CCNc1ccc(NOB(O)O)cn1 + Cc1onc2c1OCN2	exchange of groups with methane	0.163	-0.013
OB(O)ONc1ccc(NCCc2onc3c2OCN3)nc1 + ClCl -> OB(O)ONc1ccc(NCCc2onc3c2OCN3)nc1Cl + Cl	chlorination of the aromatic ring	-1.184	-1.164
OB(O)ONc1ccc(NCCc2onc3c2OCN3)nc1 + ClCl -> OB(O)ONc1cnc(NCCc2onc3c2OCN3)c(Cl)c1 + Cl	chlorination of the aromatic ring	-1.270	-1.261
OB(O)ONc1ccc(NCCc2onc3c2OCN3)nc1 + C -> CCc1onc2c1OCN2 + CNc1ccc(NOB(O)O)cn1	exchange of groups with methane	0.256	0.073
OB(O)ONc1ccc(NCCc2onc3c2OCN3)nc1 + O[N+](=O)[O-] -> O=[N+]([O-])c1cc(NOB(O)O)cnc1NCCc1onc2c1OCN2 + O	nitration of the aromatic ring with nitric acid	-1.420	-1.284
OB(O)Oc1cnns1 + O[N+](=O)[O-] -> O=[N+]([O-])c1nnsc1OB(O)O + O	nitration of the aromatic ring with nitric acid	-1.139	-1.058
OB(O)Oc1cnns1 + ClCl -> OB(O)Oc1snnc1Cl + Cl	chlorination of the aromatic ring	-1.286	-1.257
OB(O)Sc1ccc[nH]1 + ClCl -> OB(O)Sc1ccc(Cl)[nH]1 + Cl	chlorination of the aromatic ring	-1.090	-1.071
OB(O)Sc1ccc[nH]1 + O[N+](=O)[O-] -> O=[N+]([O-])c1ccc(SB(O)O)[nH]1 + O	nitration of the aromatic ring with nitric acid	-1.205	-1.150
OB(O)Sc1ccc[nH]1 + O[N+](=O)[O-] -> O=[N+]([O-])c1c[nH]c(SB(O)O)c1 + O	nitration of the aromatic ring with nitric acid	-1.200	-1.142
OB(O)Sc1ccc[nH]1 + ClCl -> OB(O)Sc1cc(Cl)c[nH]1 + Cl	chlorination of the aromatic ring	-1.091	-1.077
OB(O)c1c[nH]nn1 + ClCl -> OB(O)c1nn[nH]c1Cl + Cl	chlorination of the aromatic ring	-0.765	-0.752
OB(O)c1c[nH]nn1 + O[N+](=O)[O-] -> O=[N+]([O-])c1[nH]nnc1B(O)O + O	nitration of the aromatic ring with nitric acid	-0.944	-0.861